# Bond strengths of CC(C)(CC1CC1)C(=O)O (calculated, gas phase, 298.15 K, ±0.02 eV)

bond	radicals formed	bond dissociation enthalpy (eV)
C-H	CC(C)(CC1[CH]C1)C(=O)O + [H]	4.719
O-H	CC(C)(CC1CC1)C([O])=O + [H]	4.699
C-O	CC(C)([C]=O)CC1CC1 + [OH]	4.698
C-H	CC(C)(C[C]1CC1)C(=O)O + [H]	4.587
C-H	[CH2]C(C)(CC1CC1)C(=O)O + [H]	4.439
C-C	[CH2]C(C)(C)C(=O)O + [CH]1CC1	4.304
C-H	CC(C)([CH]C1CC1)C(=O)O + [H]	4.235
C-C	C[C](C)CC1CC1 + O=[C]O	3.907
C-C	[CH3] + C[C](CC1CC1)C(=O)O	3.485
C-C	C[C](C)C(=O)O + [CH2]C1CC1	3.322